Conformers (computed, isolated molecules, atoms numbered as in the SMILES, hydrogens last, ±0.1 kcal/mol):

O=C(Nc1ncnc2ccnnc12)c1cc(/N=N/C2CC2)ncn1:

conformer	shape	energy above the lowest (kcal/mol)
1	O1-C2-N3-C4 1°; C2-N3-C4-N5 -1°; O1-C2-C14-C15 -1°; C15-C16-N17-N18 -33°; N17-N18-C19-C20 146°	0.00
2	O1-C2-N3-C4 1°; C2-N3-C4-N5 -1°; O1-C2-C14-C15 -1°; C15-C16-N17-N18 141°; N17-N18-C19-C20 147°	0.83

O=C(Nc1ncnc2cnncc12)c1cccnc1:

conformer	shape	energy above the lowest (kcal/mol)
1	O1-C2-N3-C4 -8°; C2-N3-C4-N5 -135°; O1-C2-C14-C15 19°	0.00
2	O1-C2-N3-C4 -143°; C2-N3-C4-N5 3°; O1-C2-C14-C15 29°	2.83
3	O1-C2-N3-C4 -144°; C2-N3-C4-N5 1°; O1-C2-C14-C15 -143°	3.40
4	O1-C2-N3-C4 -167°; C2-N3-C4-N5 -142°; O1-C2-C14-C15 36°	3.52

O=C(Nc1ncncn1)[C@H]1CCCC[C@@H]2CCCCC[C@H]21:

conformer	shape	energy above the lowest (kcal/mol)
1	O1-C2-N3-C4 170°; C2-N3-C4-N5 -179°; O1-C2-C10-C11 -20°	0.00
2	O1-C2-N3-C4 167°; C2-N3-C4-N5 5°; O1-C2-C10-C11 -21°	1.95
3	O1-C2-N3-C4 -160°; C2-N3-C4-N5 -5°; O1-C2-C10-C11 -120°	2.69
4	O1-C2-N3-C4 -169°; C2-N3-C4-N5 -4°; O1-C2-C10-C11 -106°	3.42